Bond lengths and angles (computed, gas phase, atoms numbered as in the SMILES, hydrogens last):

CCO[C@]1(NC(=O)[C@@H](F)Cl)OCC[C@@H]1OC(F)(F)F:

bond: length (Å)
C1-C2: 1.508
C2-O3: 1.430
O3-C4: 1.384
C4-N5: 1.449
N5-C6: 1.341
C6=O7: 1.218
C6-C8: 1.525
C8-F9: 1.365
C8-Cl10: 1.765
C4-O11: 1.396
O11-C12: 1.435
C12-C13: 1.519
C13-C14: 1.514
C14-O15: 1.429
O15-C16: 1.342
C16-F17: 1.321
C16-F18: 1.335
C16-F19: 1.338
C14-C4: 1.565

angle: value (degrees)
C1-C2-O3: 106.7
C2-O3-C4: 116.4
O3-C4-N5: 101.8
O3-C4-O11: 111.4
O3-C4-C14: 114.7
N5-C4-O11: 111.1
N5-C4-C14: 112.2
O11-C4-C14: 105.8
C4-N5-C6: 123.2
N5-C6-O7: 125.7
N5-C6-C8: 114.8
O7-C6-C8: 119.6
C6-C8-F9: 111.4
C6-C8-Cl10: 108.8

CCO[C@@]1(NC(=O)c2ccccc2)C[C@H](/C=N\[C@H]2CCCSC2)C1:

bond: length (Å)
C1-C2: 1.514
C2-O3: 1.433
O3-C4: 1.392
C4-N5: 1.453
N5-C6: 1.362
C6=O7: 1.221
C6-C8: 1.499
C8:C9: 1.394
C9:C10: 1.388
C10:C11: 1.392
C11:C12: 1.390
C12:C13: 1.391
C4-C14: 1.535
C14-C15: 1.555
C15-C16: 1.509
C16=N17: 1.272
N17-C18: 1.456
C18-C19: 1.526
C19-C20: 1.525
C20-C21: 1.521
C21-S22: 1.807
S22-C23: 1.803
C15-C24: 1.546
C24-C4: 1.549
C13:C8: 1.395
C23-C18: 1.525

angle: value (degrees)
C1-C2-O3: 111.4
C2-O3-C4: 115.6
O3-C4-N5: 113.4
O3-C4-C14: 111.8
O3-C4-C24: 118.6
N5-C4-C14: 109.0
N5-C4-C24: 112.4
C14-C4-C24: 88.9
C4-N5-C6: 126.8
N5-C6-O7: 123.5
N5-C6-C8: 115.5
O7-C6-C8: 121.0
C6-C8-C9: 117.0
C6-C8-C13: 123.5

CCO[C@@]1(NC(=O)c2ccccc2)C[C@@H](/C=N/[C@H]2CCCSC2)C1:

bond: length (Å)
C1-C2: 1.509
C2-O3: 1.425
O3-C4: 1.395
C4-N5: 1.451
N5-C6: 1.364
C6=O7: 1.220
C6-C8: 1.500
C8:C9: 1.395
C9:C10: 1.391
C10:C11: 1.390
C11:C12: 1.392
C12:C13: 1.388
C4-C14: 1.535
C14-C15: 1.539
C15-C16: 1.488
C16=N17: 1.269
N17-C18: 1.454
C18-C19: 1.526
C19-C20: 1.525
C20-C21: 1.521
C21-S22: 1.806
S22-C23: 1.804
C15-C24: 1.554
C24-C4: 1.549
C13:C8: 1.394
C23-C18: 1.525

angle: value (degrees)
C1-C2-O3: 107.5
C2-O3-C4: 114.7
O3-C4-N5: 113.0
O3-C4-C14: 112.0
O3-C4-C24: 118.2
N5-C4-C14: 109.7
N5-C4-C24: 112.5
C14-C4-C24: 89.1
C4-N5-C6: 126.6
N5-C6-O7: 123.7
N5-C6-C8: 115.1
O7-C6-C8: 121.1
C6-C8-C9: 123.2
C6-C8-C13: 117.2

CCO[C@]1(NC(=O)c2ccccc2)CCCC[C@@H]1O:

bond: length (Å)
C1-C2: 1.509
C2-O3: 1.425
O3-C4: 1.421
C4-N5: 1.452
N5-C6: 1.365
C6=O7: 1.219
C6-C8: 1.501
C8:C9: 1.395
C9:C10: 1.391
C10:C11: 1.390
C11:C12: 1.392
C12:C13: 1.388
C4-C14: 1.525
C14-C15: 1.526
C15-C16: 1.524
C16-C17: 1.524
C17-C18: 1.519
C18-O19: 1.410
C18-C4: 1.541
C13:C8: 1.394

angle: value (degrees)
C1-C2-O3: 107.4
C2-O3-C4: 116.3
O3-C4-N5: 110.6
O3-C4-C14: 112.6
O3-C4-C18: 103.1
N5-C4-C14: 113.6
N5-C4-C18: 106.1
C14-C4-C18: 110.3
C4-N5-C6: 129.2
N5-C6-O7: 124.6
N5-C6-C8: 114.5
O7-C6-C8: 120.9
C6-C8-C9: 123.2
C6-C8-C13: 117.3

CCOC1(NC(=O)c2cnccc2CNC)CCCC1:

bond: length (Å)
C1-C2: 1.509
C2-O3: 1.422
O3-C4: 1.412
C4-N5: 1.457
N5-C6: 1.355
C6=O7: 1.222
C6-C8: 1.507
C8:C9: 1.396
C9:N10: 1.332
N10:C11: 1.335
C11:C12: 1.387
C12:C13: 1.393
C13-C14: 1.506
C14-N15: 1.463
N15-C16: 1.459
C4-C17: 1.526
C17-C18: 1.535
C18-C19: 1.551
C19-C20: 1.531
C20-C4: 1.529
C13:C8: 1.400

angle: value (degrees)
C1-C2-O3: 107.5
C2-O3-C4: 115.1
O3-C4-N5: 110.9
O3-C4-C17: 107.8
O3-C4-C20: 115.2
N5-C4-C17: 107.1
N5-C4-C20: 113.1
C17-C4-C20: 102.0
C4-N5-C6: 128.4
N5-C6-O7: 125.8
N5-C6-C8: 114.6
O7-C6-C8: 119.6
C6-C8-C9: 116.1
C6-C8-C13: 125.6

CCO[C@]1(NC(C)=O)[C@H](C)[C@H]2CN(C#COC)C[C@H]21:

bond: length (Å)
C1-C2: 1.509
C2-O3: 1.424
O3-C4: 1.407
C4-N5: 1.442
N5-C6: 1.363
C6-C7: 1.510
C6=O8: 1.219
C4-C9: 1.545
C9-C10: 1.512
C9-C11: 1.547
C11-C12: 1.512
C12-N13: 1.464
N13-C14: 1.353
C14#C15: 1.206
C15-O16: 1.310
O16-C17: 1.434
N13-C18: 1.470
C18-C19: 1.526
C19-C4: 1.550
C19-C11: 1.562

angle: value (degrees)
C1-C2-O3: 107.2
C2-O3-C4: 116.4
O3-C4-N5: 112.8
O3-C4-C9: 106.8
O3-C4-C19: 111.4
N5-C4-C9: 114.8
N5-C4-C19: 118.7
C9-C4-C19: 89.8
C4-N5-C6: 125.4
N5-C6-C7: 115.0
N5-C6-O8: 122.9
C7-C6-O8: 122.0
C4-C9-C10: 118.9
C4-C9-C11: 89.0